Tautomeric equilibria, computed (gas phase, 298.15 K, ±0.3 kcal/mol):

tautomer A	tautomer B	ΔH (A to B) (kcal/mol)	ΔG (A to B) (kcal/mol)
CC(=O)C1=CC1C	C=C(O)C1=CC1C	8.7	9.5
CC(=O)C1=CC1C	CC(=O)C1C=C1C	-5.6	-5.2
CC(=O)C1=CC1C	C=C(O)C1C=C1C	6.8	7.8
CC(=O)C1=CC1C	CC1=CC1=C(C)O	16.0	16.3
CC(=O)C(C)(C)CS	C=C(O)C(C)(C)CS	11.5	11.7